**Computed bond lengths and angles (gas phase, atoms numbered as in the SMILES, hydrogens last)**

COC[C@@H]1NC(=O)[C@H]1C1CC1

| bond | length (Å) |
| --- | --- |
| C1-O2 | 1.410 |
| O2-C3 | 1.409 |
| C3-C4 | 1.503 |
| C4-N5 | 1.463 |
| N5-C6 | 1.364 |
| C6=O7 | 1.204 |
| C6-C8 | 1.545 |
| C8-C9 | 1.500 |
| C9-C10 | 1.502 |
| C10-C11 | 1.505 |
| C8-C4 | 1.553 |
| C11-C9 | 1.503 |

| angle | value (degrees) |
| --- | --- |
| C1-O2-C3 | 111.8 |
| O2-C3-C4 | 107.8 |
| C3-C4-N5 | 114.2 |
| C3-C4-C8 | 116.5 |
| N5-C4-C8 | 87.5 |
| C4-N5-C6 | 95.8 |
| N5-C6-O7 | 133.0 |
| N5-C6-C8 | 91.4 |
| O7-C6-C8 | 135.6 |
| C6-C8-C9 | 116.6 |
| C6-C8-C4 | 85.3 |
| C9-C8-C4 | 117.3 |
| C8-C9-C10 | 119.9 |
| C8-C9-C11 | 120.0 |

COC[C@@H]1NC(=O)[C@@H]1CC(=O)O

| bond | length (Å) |
| --- | --- |
| C1-O2 | 1.410 |
| O2-C3 | 1.408 |
| C3-C4 | 1.512 |
| C4-N5 | 1.468 |
| N5-C6 | 1.371 |
| C6=O7 | 1.202 |
| C6-C8 | 1.537 |
| C8-C9 | 1.510 |
| C9-C10 | 1.500 |
| C10=O11 | 1.205 |
| C10-O12 | 1.347 |
| C8-C4 | 1.557 |

| angle | value (degrees) |
| --- | --- |
| C1-O2-C3 | 111.6 |
| O2-C3-C4 | 110.1 |
| C3-C4-N5 | 114.9 |
| C3-C4-C8 | 118.9 |
| N5-C4-C8 | 87.1 |
| C4-N5-C6 | 95.1 |
| N5-C6-O7 | 133.1 |
| N5-C6-C8 | 91.5 |
| O7-C6-C8 | 135.4 |
| C6-C8-C9 | 116.2 |
| C6-C8-C4 | 85.2 |
| C9-C8-C4 | 121.4 |
| C8-C9-C10 | 112.0 |
| C9-C10-O11 | 125.6 |

COC[C@@H]1NC(=O)[C@H]1CCl

| bond | length (Å) |
| --- | --- |
| C1-O2 | 1.411 |
| O2-C3 | 1.408 |
| C3-C4 | 1.503 |
| C4-N5 | 1.464 |
| N5-C6 | 1.364 |
| C6=O7 | 1.202 |
| C6-C8 | 1.547 |
| C8-C9 | 1.503 |
| C9-Cl10 | 1.789 |
| C8-C4 | 1.547 |

| angle | value (degrees) |
| --- | --- |
| C1-O2-C3 | 111.7 |
| O2-C3-C4 | 107.6 |
| C3-C4-N5 | 114.4 |
| C3-C4-C8 | 116.0 |
| N5-C4-C8 | 87.4 |
| C4-N5-C6 | 95.9 |
| N5-C6-O7 | 133.7 |
| N5-C6-C8 | 91.1 |
| O7-C6-C8 | 135.2 |
| C6-C8-C9 | 114.4 |
| C6-C8-C4 | 85.6 |
| C9-C8-C4 | 116.8 |
| C8-C9-Cl10 | 110.2 |

COC[C@@H]1C(=O)N[C@@H]1COC

| bond | length (Å) |
| --- | --- |
| C1-O2 | 1.409 |
| O2-C3 | 1.408 |
| C3-C4 | 1.506 |
| C4-C5 | 1.542 |
| C5=O6 | 1.202 |
| C5-N7 | 1.365 |
| N7-C8 | 1.464 |
| C8-C9 | 1.506 |
| C9-O10 | 1.413 |
| O10-C11 | 1.409 |
| C8-C4 | 1.558 |

| angle | value (degrees) |
| --- | --- |
| C1-O2-C3 | 111.5 |
| O2-C3-C4 | 110.0 |
| C3-C4-C5 | 116.2 |
| C3-C4-C8 | 122.1 |
| C5-C4-C8 | 85.6 |
| C4-C5-O6 | 135.2 |
| C4-C5-N7 | 91.2 |
| O6-C5-N7 | 133.5 |
| C5-N7-C8 | 96.2 |
| N7-C8-C9 | 114.7 |
| N7-C8-C4 | 87.0 |
| C9-C8-C4 | 119.4 |
| C8-C9-O10 | 106.7 |
| C9-O10-C11 | 111.4 |

COC[C@@H]1NC(=O)[C@H]1COC

| bond | length (Å) |
| --- | --- |
| C1-O2 | 1.410 |
| O2-C3 | 1.409 |
| C3-C4 | 1.503 |
| C4-N5 | 1.465 |
| N5-C6 | 1.365 |
| C6=O7 | 1.203 |
| C6-C8 | 1.542 |
| C8-C9 | 1.504 |
| C9-O10 | 1.410 |
| O10-C11 | 1.410 |
| C8-C4 | 1.547 |

| angle | value (degrees) |
| --- | --- |
| C1-O2-C3 | 111.7 |
| O2-C3-C4 | 107.7 |
| C3-C4-N5 | 114.2 |
| C3-C4-C8 | 116.2 |
| N5-C4-C8 | 87.4 |
| C4-N5-C6 | 95.7 |
| N5-C6-O7 | 133.4 |
| N5-C6-C8 | 91.3 |
| O7-C6-C8 | 135.4 |
| C6-C8-C9 | 115.0 |
| C6-C8-C4 | 85.6 |
| C9-C8-C4 | 116.6 |
| C8-C9-O10 | 107.9 |
| C9-O10-C11 | 111.5 |

COC[C@@H]1NC(=O)[C@@H]1OC

| bond | length (Å) |
| --- | --- |
| C1-O2 | 1.410 |
| O2-C3 | 1.411 |
| C3-C4 | 1.506 |
| C4-N5 | 1.465 |
| N5-C6 | 1.367 |
| C6=O7 | 1.203 |
| C6-C8 | 1.553 |
| C8-O9 | 1.393 |
| O9-C10 | 1.421 |
| C8-C4 | 1.548 |

| angle | value (degrees) |
| --- | --- |
| C1-O2-C3 | 111.5 |
| O2-C3-C4 | 106.8 |
| C3-C4-N5 | 114.0 |
| C3-C4-C8 | 115.3 |
| N5-C4-C8 | 87.2 |
| C4-N5-C6 | 96.1 |
| N5-C6-O7 | 133.5 |
| N5-C6-C8 | 90.5 |
| O7-C6-C8 | 136.0 |
| C6-C8-O9 | 117.1 |
| C6-C8-C4 | 85.6 |
| O9-C8-C4 | 114.2 |
| C8-O9-C10 | 111.4 |